## Reaction enthalpies from bond strengths, computed (isolated molecules, 298.15 K, bond dissociation enthalpies in kcal/mol, from a machine-learned potential, ±0.6 kcal/mol)

COP(=O)(O)OCS(C)=O + O (water) -> CS(=O)CO + COP(=O)(O)O (methyl phosphate)
Broken: C-O in COP(=O)(O)OCS(C)=O 96.4, O-H in O (water) 118.6
Formed: C-O in CS(=O)CO 96.0, O-H in COP(=O)(O)O (methyl phosphate) 114.3
ΔH = 215.0 - 210.3 = 4.7 kcal/mol

CC(=O)Oc1ccc(C2CC2)nc1 + OO (hydrogen peroxide) -> CC(=O)Oc1ccc(O)nc1 + OC1CC1 (hydroxycyclopropane)
Broken: C-C in CC(=O)Oc1ccc(C2CC2)nc1 111.5, O-O in OO (hydrogen peroxide) 50.1
Formed: C-O in CC(=O)Oc1ccc(O)nc1 114.9, C-O in OC1CC1 (hydroxycyclopropane) 102.7
ΔH = 161.6 - 217.6 = -56.0 kcal/mol